Reaction enthalpies from bond strengths (computed, isolated molecules, 298.15 K, bond dissociation enthalpies in kJ/mol, machine-learned potential, ±2 kJ/mol):

Cc1cnnc(N)c1 + F → CF + Nc1cccnn1
Broken: C-C in Cc1cnnc(N)c1 431, F-H in F 570
Formed: C-F in CF 461, C-H in Nc1cccnn1 466
ΔH = 1001 - 927 = 74 kJ/mol

CSC(C)CC=O + O → CO + CSCCC=O
Broken: C-C in CSC(C)CC=O 343, O-H in O 496
Formed: C-O in CO 384, C-H in CSCCC=O 386
ΔH = 839 - 770 = 69 kJ/mol

C1CN(C2CC2)CCN1 + OO → ON1CCNCC1 + OC1CC1
Broken: N-C in C1CN(C2CC2)CCN1 382, O-O in OO 210
Formed: N-O in ON1CCNCC1 261, C-O in OC1CC1 430
ΔH = 592 - 691 = -99 kJ/mol

CSC(=O)CCC(=O)[N+](=O)[O-] + CCl → CCC(=O)[N+](=O)[O-] + CSC(=O)CCl
Broken: C-C in CSC(=O)CCC(=O)[N+](=O)[O-] 334, C-Cl in CCl 350
Formed: C-C in CCC(=O)[N+](=O)[O-] 356, C-Cl in CSC(=O)CCl 313
ΔH = 684 - 669 = 15 kJ/mol